Calculated electron affinities of radicals (gas phase, 298.15 K, ±0.5 kcal/mol)

| radical | anion | electron affinity (kcal/mol) |
| --- | --- | --- |
| [O]Cc1cscc1C=O | O=Cc1cscc1C[O-] | 55.2 |
| [O]c1cscc1C(=O)O | O=C(O)c1cscc1[O-] | 73.1 |
| O=C(O)c1cscc1[S] | O=C(O)c1cscc1[S-] | 73.8 |
| [O]C(=O)c1cscc1O | O=C([O-])c1cscc1O | 99.9 |